Calculated bonds broken and formed (isolated molecules, 298.15 K, bond dissociation enthalpies in kcal/mol, from a machine-learned potential, ±0.6 kcal/mol):

O=P(O)(O)OP(=O)(O)OCCCl + CCl → C + O=P(O)(O)OP(=O)(O)OC(Cl)CCl: ΔH -2.9 kcal/mol
  broken: H-C in O=P(O)(O)OP(=O)(O)OCCCl 98.4, C-Cl in CCl 83.6
  formed: H-C in C 104.7, C-Cl in O=P(O)(O)OP(=O)(O)OC(Cl)CCl 80.2

O=P(O)(O)OP(=O)(O)OCc1ccc(F)cc1 + [H][H] → COP(=O)(O)OP(=O)(O)O + Fc1ccccc1: ΔH -6.3 kcal/mol
  broken: C-C in O=P(O)(O)OP(=O)(O)OCc1ccc(F)cc1 106.9, H-H in [H][H] 104.1
  formed: C-H in COP(=O)(O)OP(=O)(O)O 103.6, C-H in Fc1ccccc1 113.7